## Electron affinities of radicals (computed, isolated molecules, 298.15 K, machine-learned potential, ±0.5 kcal/mol)

| radical | anion | electron affinity (kcal/mol) |
| --- | --- | --- |
| [O]C(=O)N1CCNCC1 | O=C([O-])N1CCNCC1 | 77.7 |
| O=C(O)N1CC[N]CC1 | O=C(O)N1CC[N-]CC1 | 28.1 |